## Isomers (computed, gas phase, 298.15 K, from a machine-learned potential, ±0.2 kcal/mol)

### C9H11N3

isomer,relative enthalpy (kcal/mol)
c1ncc2c(n1)[C@@H]1CCC[C@@H]1N2,0.0
c1ncc2c(n1)[C@@H]1CCC[C@H]1N2,13.6

### C7H11O2P

isomer,relative enthalpy (kcal/mol)
C=C/C=C(/C(=O)O)P(C)C,0.0
C=C/C=C(\C(=O)O)P(C)C,1.7

### C6H12N2O2

isomer,relative enthalpy (kcal/mol)
CC(=O)N/C=C(\O)CCN,0.0
CC(=O)N/C=C(/O)CCN,5.2

### C9H13NS

isomer,relative enthalpy (kcal/mol)
C#CC/C=C\S[C@@H](C=C)CN,0.0
C#CC/C=C/S[C@@H](C=C)CN,0.3

### C9H14F2O

isomer,relative enthalpy (kcal/mol)
FC(F)[C@@H]1OC[C@H]2CCCC[C@H]21,0.0
FC(F)[C@@H]1OC[C@@H]2CCCC[C@H]21,0.7
FC(F)[C@@H]1OC[C@H]2CCCC[C@@H]21,1.8
FC(F)[C@@H]1OC[C@@H]2CCCC[C@@H]21,1.8

### C6H7F3O2

isomer,relative enthalpy (kcal/mol)
CC(=O)/C=C\[C@@H](O)C(F)(F)F,0.0
CC(=O)/C=C/[C@@H](O)C(F)(F)F,0.2

### C8H11F3O3

isomer,relative enthalpy (kcal/mol)
O=C(O)[C@H]1CC[C@H](OC(F)(F)F)CC1,0.0
O=C(O)[C@H]1CC[C@@H](OC(F)(F)F)CC1,1.2

### C11H17N5O

isomer,relative enthalpy (kcal/mol)
C(=C/c1ncn[nH]1)/N=N/[C@@H]1CCCCCOC1,0.0
C(=C\c1ncn[nH]1)/N=N/[C@@H]1CCCCCOC1,5.9